## Calculated acidities (gas phase, 298.15 K, ±0.5 kcal/mol)

### C=C(C1CO1)S(C)(=O)=O

{"ion_formed": "C=C(C1CO1)S([CH2-])(=O)=O", "atom": "C", "deprotonation_enthalpy_kcal_per_mol": 360.1}

### C=C(CC#N)C1CO1

{"ion_formed": "C=C([CH-]C#N)C1CO1", "atom": "C", "deprotonation_enthalpy_kcal_per_mol": 352.1}